## Calculated proton affinities of O=C1CCC(c2ccco2)N1 (gas phase, 298.15 K, from a machine-learned potential, ±2 kJ/mol)

ion formed: atom | proton affinity (kJ/mol)
- [OH+]=C1CCC(c2ccco2)N1: O | 902